# Isomers, calculated (isolated molecules, 298.15 K)

## C6H3N3O2S (±0.5 kcal/mol)

{"isomer": "N#Cc1ncnc(S)c1C(=O)O", "delta_h_relative_to_the_lowest_isomer_listed_kcal_per_mol": 0.0}
{"isomer": "N#C/C=C\\c1nc([N+](=O)[O-])cs1", "delta_h_relative_to_the_lowest_isomer_listed_kcal_per_mol": 81.1}

## C7H7N5O (±0.6 kcal/mol)

{"isomer": "O=C(Nc1nc[nH]n1)c1ccc[nH]1", "delta_h_relative_to_the_lowest_isomer_listed_kcal_per_mol": 0.0}
{"isomer": "c1cc(COc2nnn[nH]2)ccn1", "delta_h_relative_to_the_lowest_isomer_listed_kcal_per_mol": 45.4}

## C11H22 (±0.2 kcal/mol)

{"isomer": "CC[C@H]1CCC[C@@H](C(C)C)C1", "delta_h_relative_to_the_lowest_isomer_listed_kcal_per_mol": 0.0}
{"isomer": "CC[C@H]1CCC[C@H](C(C)C)C1", "delta_h_relative_to_the_lowest_isomer_listed_kcal_per_mol": 1.5}

## C9H16N2O2 (±0.6 kcal/mol)

{"isomer": "C=C[C@H](N/C=C\\CCO)NC(C)=O", "delta_h_relative_to_the_lowest_isomer_listed_kcal_per_mol": 0.0}
{"isomer": "C=C[C@H](COC)N/C=C\\NC(C)=O", "delta_h_relative_to_the_lowest_isomer_listed_kcal_per_mol": 11.8}

## C11H18ClPSi (±0.6 kcal/mol)

{"isomer": "CP(C)C[Si](C)(C)c1cccc(Cl)c1", "delta_h_relative_to_the_lowest_isomer_listed_kcal_per_mol": 0.0}
{"isomer": "CP(C)c1cc(Cl)cc([Si](C)(C)C)c1", "delta_h_relative_to_the_lowest_isomer_listed_kcal_per_mol": 0.1}

## C14H22N4O2 (±0.3 kcal/mol)

{"isomer": "COc1cncc(N(CN)C(=O)N[C@H]2CC[C@H](C)C2)c1", "delta_h_relative_to_the_lowest_isomer_listed_kcal_per_mol": 0.0}
{"isomer": "COc1cncc(N(CN)C(=O)N[C@H]2CC[C@@H](C)C2)c1", "delta_h_relative_to_the_lowest_isomer_listed_kcal_per_mol": 0.1}

## C5H6ClFO (±0.18 kcal/mol)

{"isomer": "C=C(Cl)CO/C=C\\F", "delta_h_relative_to_the_lowest_isomer_listed_kcal_per_mol": 0.0}
{"isomer": "C=C(Cl)CO/C=C/F", "delta_h_relative_to_the_lowest_isomer_listed_kcal_per_mol": 1.5}

## C9H13N (±0.2 kcal/mol)

{"isomer": "C#CCN(C)/C=C/CC=C", "delta_h_relative_to_the_lowest_isomer_listed_kcal_per_mol": 0.0}
{"isomer": "C#CCN(C)/C=C\\CC=C", "delta_h_relative_to_the_lowest_isomer_listed_kcal_per_mol": 2.9}